# Calculated electron affinities of radicals (isolated molecules, 298.15 K, machine-learned potential, ±0.5 kcal/mol)

radical: anion; electron affinity (kcal/mol)
CSCNS(=O)(=O)[CH]C(N)=O: CSCNS(=O)(=O)[CH-]C(N)=O; 71.3
CSC[N]S(=O)(=O)CC(N)=O: CSC[N-]S(=O)(=O)CC(N)=O; 86.8
CSCNS(=O)(=O)CC([NH])=O: CSCNS(=O)(=O)CC([NH-])=O; 90.0